Computed tautomers (isolated molecules, 298.15 K, ±1.7 to 4 kJ/mol):

| tautomer A | tautomer B | ΔH (A to B) (kJ/mol) | ΔG (A to B) (kJ/mol) | B at equilibrium (%) |
| --- | --- | --- | --- | --- |
| C=NOC(O)=COC(=C)O | C=NOC(=O)COC(C)=O | -208.7 | -208.1 | >99 |
| C=NOC(O)=COC(C)=O | C=NOC(=O)COC(C)=O | -100.1 | -96.6 | >99 |
| C=NOC(=O)COC(=C)O | C=NOC(=O)COC(C)=O | -114.1 | -117.8 | >99 |
| CC#CCC(SC)=C(O)O | CC#CCC(SC)C(=O)O | -79.8 | -79.9 | >99 |
| O=S(=O)(c1nncs1)C1(N=C(O)c2ccccn2)CCCC1 | O=C(NC1(S(=O)(=O)c2nncs2)CCCC1)c1ccccn1 | -45.2 | -45.3 | >99 |
| Cc1cccc(N=C(O)CCO)c1 | Cc1cccc(NC(=O)CCO)c1 | -54.7 | -54.5 | >99 |
| Cc1cccc(NC(O)=CCO)c1 | Cc1cccc(NC(=O)CCO)c1 | -98.8 | -99.0 | >99 |
| O=C1CC(=C(O)O)CO1 | O=C1CC(C(=O)O)CO1 | -102.4 | -98.8 | >99 |
| O=C(O)C1C=C(O)OC1 | O=C1CC(C(=O)O)CO1 | -94.6 | -93.3 | >99 |
| OC1=CC(=C(O)O)CO1 | O=C1CC(C(=O)O)CO1 | -188.8 | -182.7 | >99 |
| C=C(O)OCC=Cc1cccc(F)c1 | CC(=O)OCC=Cc1cccc(F)c1 | -108.7 | -110.4 | >99 |